# Computed enthalpies of isomers (isolated molecules, 298.15 K, from a machine-learned potential, ±0.7 kJ/mol)

## C5H8Si

{"isomer": "C#C[C@H]1C[C@@H]1[SiH3]", "enthalpy_above_the_lowest_of_these_kj_per_mol": 0.0}
{"isomer": "C#C[C@H]1C[C@H]1[SiH3]", "enthalpy_above_the_lowest_of_these_kj_per_mol": 1.2}

## C9H12

{"isomer": "C=C(C)[C@H]1C[C@@H]1C#CC", "enthalpy_above_the_lowest_of_these_kj_per_mol": 0.0}
{"isomer": "C=C(C)[C@H]1C[C@H]1C#CC", "enthalpy_above_the_lowest_of_these_kj_per_mol": 1.1}